Calculated bonds broken and formed (isolated molecules, 298.15 K, bond dissociation enthalpies in kJ/mol, ±1.9 kJ/mol)

C#CCC(=O)N=C + Br (hydrogen bromide) -> C#CBr (bromoacetylene) + C=NC(C)=O: ΔH 53.8 kJ/mol
  broken: C-C in C#CCC(=O)N=C 493.0, Br-H in Br (hydrogen bromide) 364.7
  formed: C-Br in C#CBr (bromoacetylene) 398.6, C-H in C=NC(C)=O 405.3